# Calculated bond lengths and angles (isolated molecules, atoms numbered as in the SMILES, hydrogens last)

## CCCN[C@@H]1CC[C@@]23OCCC[C@H]2CC[C@H]3SC1

bond	length (Å)
C1-C2	1.521
C2-C3	1.518
C3-N4	1.453
N4-C5	1.455
C5-C6	1.527
C6-C7	1.532
C7-C8	1.540
C8-O9	1.419
O9-C10	1.425
C10-C11	1.526
C11-C12	1.533
C12-C13	1.515
C13-C14	1.523
C14-C15	1.552
C15-C16	1.549
C16-S17	1.809
S17-C18	1.805
C18-C5	1.534
C13-C8	1.535
C16-C8	1.531
C1-H19	1.090
C1-H20	1.089
C1-H21	1.090
C2-H22	1.090
C2-H23	1.093
C3-H24	1.100
C3-H25	1.094
N4-H26	1.015
C5-H27	1.096
C6-H28	1.090
C6-H29	1.091
C7-H30	1.088
C7-H31	1.091
C10-H32	1.088
C10-H33	1.095
C11-H34	1.091
C11-H35	1.092
C12-H36	1.092
C12-H37	1.091
C13-H38	1.097
C14-H39	1.089
C14-H40	1.091
C15-H41	1.088
C15-H42	1.088
C16-H43	1.092
C18-H44	1.089
C18-H45	1.090

angle	value (degrees)
C1-C2-C3	112.0
C2-C3-N4	110.7
C3-N4-C5	115.8
N4-C5-C6	107.2
N4-C5-C18	114.3
C6-C5-C18	112.8
C5-C6-C7	115.8
C6-C7-C8	113.0
C7-C8-O9	111.1
C7-C8-C13	113.3
C7-C8-C16	112.5
O9-C8-C13	109.2
O9-C8-C16	110.5
C13-C8-C16	99.6

## CCCN[C@@H]1CC[C@]23OCCC[C@@H]2CC[C@@H]3SC1

bond	length (Å)
C1-C2	1.523
C2-C3	1.520
C3-N4	1.457
N4-C5	1.457
C5-C6	1.525
C6-C7	1.535
C7-C8	1.542
C8-O9	1.426
O9-C10	1.427
C10-C11	1.522
C11-C12	1.530
C12-C13	1.514
C13-C14	1.516
C14-C15	1.547
C15-C16	1.556
C16-S17	1.810
S17-C18	1.807
C18-C5	1.539
C13-C8	1.540
C16-C8	1.537
C1-H19	1.089
C1-H20	1.090
C1-H21	1.091
C2-H22	1.091
C2-H23	1.092
C3-H24	1.101
C3-H25	1.093
N4-H26	1.015
C5-H27	1.095
C6-H28	1.091
C6-H29	1.089
C7-H30	1.091
C7-H31	1.092
C10-H32	1.088
C10-H33	1.095
C11-H34	1.092
C11-H35	1.091
C12-H36	1.092
C12-H37	1.091
C13-H38	1.098
C14-H39	1.089
C14-H40	1.091
C15-H41	1.089
C15-H42	1.089
C16-H43	1.090
C18-H44	1.089
C18-H45	1.089

angle	value (degrees)
C1-C2-C3	112.7
C2-C3-N4	111.1
C3-N4-C5	113.8
N4-C5-C6	109.9
N4-C5-C18	114.5
C6-C5-C18	112.6
C5-C6-C7	117.7
C6-C7-C8	115.5
C7-C8-O9	111.6
C7-C8-C13	113.7
C7-C8-C16	112.7
O9-C8-C13	108.6
O9-C8-C16	110.4
C13-C8-C16	99.1